# Bonds broken and formed, computed (isolated molecules, 298.15 K, bond dissociation enthalpies in kJ/mol, ±2 kJ/mol)

CCC=C(O)CC=O + CCl (chloromethane) → C (methane) + O=CCC(O)=CCCCl: ΔH -22.3 kJ/mol
  broken: H-C in CCC=C(O)CC=O 424.7, C-Cl in CCl (chloromethane) 349.7
  formed: H-C in C (methane) 438.0, C-Cl in O=CCC(O)=CCCCl 358.7

CC(=O)C1CCCC1C#N + Br (hydrogen bromide) → CBr (bromomethane) + N#CC1CCCC1C=O: ΔH 53.0 kJ/mol
  broken: C-C in CC(=O)C1CCCC1C#N 358.7, Br-H in Br (hydrogen bromide) 364.7
  formed: C-Br in CBr (bromomethane) 293.5, C-H in N#CC1CCCC1C=O 376.9